Bond dissociation enthalpies (computed, isolated molecules, 298.15 K, ±0.02 eV):

O=[N+]([O-])c1ccnc(Br)n1:

bond: radicals formed; bond dissociation enthalpy (eV)
C-H: O=[N+]([O-])c1[c]cnc(Br)n1 + [H] (hydrogen atom); 5.100
C-H: O=[N+]([O-])c1c[c]nc(Br)n1 + [H] (hydrogen atom); 4.725
C-Br: O=[N+]([O-])c1ccn[c]n1 + [Br] (bromine atom); 3.372
C-N: O=[N+][O-] + Brc1n[c]ccn1; 2.724

O=[N+]([O-])c1ccnc(C2CC2)n1:

C-H: O=[N+]([O-])c1[c]cnc(C2CC2)n1 + [H] (hydrogen atom); 5.082
C-C: O=[N+]([O-])c1ccn[c]n1 + [CH]1CC1; 5.050
C-H: O=[N+]([O-])c1ccnc(C2[CH]C2)n1 + [H] (hydrogen atom); 4.741
C-H: O=[N+]([O-])c1c[c]nc(C2CC2)n1 + [H] (hydrogen atom); 4.672
C-H: O=[N+]([O-])c1ccnc([C]2CC2)n1 + [H] (hydrogen atom); 4.483
C-N: O=[N+][O-] + [c]1ccnc(C2CC2)n1; 2.777

O=[N+]([O-])c1ccnc(CO)n1:

C-H: O=[N+]([O-])c1[c]cnc(CO)n1 + [H] (hydrogen atom); 5.098
O-H: [O]Cc1nccc([N+](=O)[O-])n1 + [H] (hydrogen atom); 4.740
C-H: O=[N+]([O-])c1c[c]nc(CO)n1 + [H] (hydrogen atom); 4.698
C-C: O=[N+]([O-])c1ccn[c]n1 + [CH2]O; 4.393
C-O: [CH2]c1nccc([N+](=O)[O-])n1 + [OH] (hydroxyl radical); 3.672
C-H: O=[N+]([O-])c1ccnc([CH]O)n1 + [H] (hydrogen atom); 3.416
C-N: O=[N+][O-] + OCc1n[c]ccn1; 2.741

O=[N+]([O-])c1ccnc(Cc2ccccc2)n1:

C-H: O=[N+]([O-])c1[c]cnc(Cc2ccccc2)n1 + [H] (hydrogen atom); 5.074
C-H: O=[N+]([O-])c1ccnc(Cc2[c]cccc2)n1 + [H] (hydrogen atom); 4.900
C-H: O=[N+]([O-])c1ccnc(Cc2cc[c]cc2)n1 + [H] (hydrogen atom); 4.898
C-H: O=[N+]([O-])c1ccnc(Cc2c[c]ccc2)n1 + [H] (hydrogen atom); 4.887
C-H: O=[N+]([O-])c1c[c]nc(Cc2ccccc2)n1 + [H] (hydrogen atom); 4.679
C-C: [CH2]c1nccc([N+](=O)[O-])n1 + [c]1ccccc1 (phenyl radical); 4.048
C-C: O=[N+]([O-])c1ccn[c]n1 + [CH2]c1ccccc1 (benzyl radical); 4.004
C-H: O=[N+]([O-])c1ccnc([CH]c2ccccc2)n1 + [H] (hydrogen atom); 3.533
C-N: O=[N+][O-] + [c]1ccnc(Cc2ccccc2)n1; 2.774

O=[N+]([O-])c1ccnc(S)n1:

C-H: O=[N+]([O-])c1[c]cnc(S)n1 + [H] (hydrogen atom); 5.101
C-H: O=[N+]([O-])c1c[c]nc(S)n1 + [H] (hydrogen atom); 4.700
S-H: O=[N+]([O-])c1ccnc([S])n1 + [H] (hydrogen atom); 3.908
C-S: O=[N+]([O-])c1ccn[c]n1 + [SH] (sulfanyl radical); 3.840
C-N: O=[N+][O-] + Sc1n[c]ccn1; 2.755

O=[N+]([O-])c1nccc(C2CC2)n1:

C-H: O=[N+]([O-])c1nc[c]c(C2CC2)n1 + [H] (hydrogen atom); 5.004
C-C: O=[N+]([O-])c1n[c]ccn1 + [CH]1CC1; 4.984
C-H: O=[N+]([O-])c1nccc(C2[CH]C2)n1 + [H] (hydrogen atom); 4.823
C-H: O=[N+]([O-])c1n[c]cc(C2CC2)n1 + [H] (hydrogen atom); 4.720
C-H: O=[N+]([O-])c1nccc([C]2CC2)n1 + [H] (hydrogen atom); 4.442
C-N: O=[N+][O-] + [c]1nccc(C2CC2)n1; 2.806

O=[N+]([O-])c1nccc(CO)n1:

C-H: O=[N+]([O-])c1nc[c]c(CO)n1 + [H] (hydrogen atom); 5.019
C-H: O=[N+]([O-])c1n[c]cc(CO)n1 + [H] (hydrogen atom); 4.730
O-H: [O]Cc1ccnc([N+](=O)[O-])n1 + [H] (hydrogen atom); 4.594
C-C: O=[N+]([O-])c1n[c]ccn1 + [CH2]O; 4.289
C-O: [CH2]c1ccnc([N+](=O)[O-])n1 + [OH] (hydroxyl radical); 3.669
C-H: O=[N+]([O-])c1nccc([CH]O)n1 + [H] (hydrogen atom); 3.386
C-N: O=[N+][O-] + OCc1ccn[c]n1; 2.763

O=[N+]([O-])c1nccc(O)n1:

C-O: O=[N+]([O-])c1n[c]ccn1 + [OH] (hydroxyl radical); 5.109
C-H: O=[N+]([O-])c1nc[c]c(O)n1 + [H] (hydrogen atom); 5.087
C-H: O=[N+]([O-])c1n[c]cc(O)n1 + [H] (hydrogen atom); 4.754
O-H: [O]c1ccnc([N+](=O)[O-])n1 + [H] (hydrogen atom); 4.580
C-N: O=[N+][O-] + Oc1ccn[c]n1; 2.761